Calculated positions (Å) and forces (eV/Å, ±0.009), a distorted molecule. Atoms in the order of the SMILES, hydrogens last

## N#Cc1ccc([C@H]2CC[C@@H]2CCl)cc1

Energy above the relaxed shape: 0.43 eV

atom  x (Å)  y (Å)  z (Å)  Fx (eV/Å)  Fy (eV/Å)  Fz (eV/Å)
N1    -2.93  2.36   -4.53  -0.09      0.10       -0.17
C2    -2.40  1.82   -3.65  0.25       -0.27      0.41
C3    -1.74  1.14   -2.56  1.78       1.15       -1.44
C4    -0.30  1.14   -2.51  -1.41      1.04       -1.29
C5    0.31   0.51   -1.47  1.48       -0.20      -0.18
C6    -0.42  -0.16  -0.50  0.80       -0.48      0.95
C7    0.29   -0.87  0.65   -0.68      1.22       0.34
C8    1.52   -1.75  0.42   -1.72      -2.38      0.63
C9    2.07   -1.27  1.76   1.32       0.52       -0.43
C10   1.21   0.00   1.64   -1.01      -2.35      -0.58
C11   0.62   0.63   2.83   -1.00      1.96       0.32
Cl12  -0.33  -0.49  3.84   0.12       0.03       -0.01
C13   -1.79  -0.13  -0.57  -0.19      -0.55      0.93
C14   -2.45  0.55   -1.58  -0.39      -0.88      0.64
H15   0.25   1.68   -3.31  -0.42      -0.59      0.74
H16   1.42   0.51   -1.48  -0.65      -0.08      0.29
H17   -0.45  -1.40  1.28   0.38       0.18       -0.39
H18   2.05   -1.49  -0.44  1.05       0.72       -1.06
H19   1.28   -2.84  0.32   0.35       0.94       0.22
H20   3.15   -1.12  1.80   0.07       0.07       0.10
H21   1.79   -1.90  2.57   -0.41      -0.27      0.43
H22   1.70   0.72   1.04   0.64       0.96       -0.55
H23   1.40   1.08   3.47   -0.64      -0.23      -0.30
H24   -0.12  1.44   2.48   1.09       -1.01      0.68
H25   -2.36  -0.66  0.19   0.04       0.19       -0.18
H26   -3.51  0.50   -1.60  -0.78      0.20       -0.11